Conformers, computed (isolated molecules, atoms numbered as in the SMILES, hydrogens last, ±0.004 eV)

**CN(C)[C@H]1c2cccnc2[C@H]1CNc1cccc(OC(F)(F)F)c1**

conformer	shape	energy above the lowest (eV)
1	C1-N2-C4-C5 178°; C10-C11-C12-N13 50°; C11-C12-N13-C14 -79°; C12-N13-C14-C15 -43°; C17-C18-O19-C20 168°; hydrogen bond N13-H···N2 2.14 Å	0.000
2	C1-N2-C4-C5 61°; C10-C11-C12-N13 56°; C11-C12-N13-C14 -180°; C12-N13-C14-C15 -163°; C17-C18-O19-C20 -1°; hydrogen bond N13-H···N2 2.07 Å	0.036
3	C1-N2-C4-C5 62°; C10-C11-C12-N13 57°; C11-C12-N13-C14 177°; C12-N13-C14-C15 20°; C17-C18-O19-C20 -178°; hydrogen bond N13-H···N2 2.04 Å	0.038
4	C1-N2-C4-C5 179°; C10-C11-C12-N13 -63°; C11-C12-N13-C14 176°; C12-N13-C14-C15 -164°; C17-C18-O19-C20 -2°	0.038
5	C1-N2-C4-C5 179°; C10-C11-C12-N13 -65°; C11-C12-N13-C14 175°; C12-N13-C14-C15 -166°; C17-C18-O19-C20 -179°	0.042

**CN(C)[C@H]1c2cccnc2[C@@H]1CNc1cccc(OC(F)(F)F)c1**

conformer	shape	energy above the lowest (eV)
1	C1-N2-C4-C5 -172°; C10-C11-C12-N13 65°; C11-C12-N13-C14 -175°; C12-N13-C14-C15 164°; C17-C18-O19-C20 -86°	0.000
2	C1-N2-C4-C5 -172°; C10-C11-C12-N13 65°; C11-C12-N13-C14 -177°; C12-N13-C14-C15 167°; C17-C18-O19-C20 94°	0.001
3	C1-N2-C4-C5 -50°; C10-C11-C12-N13 65°; C11-C12-N13-C14 -174°; C12-N13-C14-C15 165°; C17-C18-O19-C20 -174°	0.031
4	C1-N2-C4-C5 -171°; C10-C11-C12-N13 65°; C11-C12-N13-C14 -176°; C12-N13-C14-C15 -16°; C17-C18-O19-C20 -178°	0.034
5	C1-N2-C4-C5 82°; C10-C11-C12-N13 65°; C11-C12-N13-C14 -175°; C12-N13-C14-C15 -18°; C17-C18-O19-C20 -88°	0.043

**CN(C)[C@H]1c2csnc2[C@H]1P(C)C**

conformer	shape	energy above the lowest (eV)
1	C1-N2-C4-C5 179°; C9-C10-P11-C12 -69°	0.000
2	C1-N2-C4-C5 -50°; C9-C10-P11-C12 -83°	0.153
3	C1-N2-C4-C5 -175°; C9-C10-P11-C12 -60°	0.178